Electron affinities of radicals, calculated (gas phase, 298.15 K, from a machine-learned potential, ±0.5 kcal/mol):

| radical | anion | electron affinity (kcal/mol) |
| --- | --- | --- |
| [CH2]S(=O)C=CCOCC=C | C=CCOCC=CS([CH2-])=O | 43.1 |
| O=C([CH]Cl)c1cccc(C(F)(F)F)c1 | O=C([CH-]Cl)c1cccc(C(F)(F)F)c1 | 59.3 |